**Enthalpies of isomers of C9H14O3S, computed (gas phase, 298.15 K, from a machine-learned potential, ±0.01 eV)**

isomer: enthalpy above the lowest of these (eV)
COCC[C@@H](O)[C@H](O)c1cccs1: 0.000
COCC[C@@H](O)[C@@H](O)c1cccs1: 0.045